Conformers (calculated, gas phase, atoms numbered as in the SMILES, hydrogens last, ±0.4 kJ/mol)

C=C(CO/C=C/C(C)=O)C(=O)OC

conformer	shape	energy above the lowest (kJ/mol)
1	C1-C2-C3-O4 -4°; C2-C3-O4-C5 -82°; C3-O4-C5-C6 4°; C5-C6-C7-C8 -179°; C1-C2-C10-O11 178°	0.0
2	C1-C2-C3-O4 -5°; C2-C3-O4-C5 -81°; C3-O4-C5-C6 4°; C5-C6-C7-C8 1°; C1-C2-C10-O11 -179°	0.6
3	C1-C2-C3-O4 -109°; C2-C3-O4-C5 -177°; C3-O4-C5-C6 -1°; C5-C6-C7-C8 0°; C1-C2-C10-O11 -166°	2.3
4	C1-C2-C3-O4 -110°; C2-C3-O4-C5 -178°; C3-O4-C5-C6 0°; C5-C6-C7-C8 0°; C1-C2-C10-O11 10°	2.7
5	C1-C2-C3-O4 -4°; C2-C3-O4-C5 -82°; C3-O4-C5-C6 5°; C5-C6-C7-C8 0°; C1-C2-C10-O11 0°	2.8

C=C[C@H](C=O)c1cccs1

conformer	shape	energy above the lowest (kJ/mol)
1	C1-C2-C3-C4 131°; C2-C3-C4-O5 -3°; C2-C3-C6-C7 76°	0.0
2	C1-C2-C3-C4 -123°; C2-C3-C4-O5 -9°; C2-C3-C6-C7 78°	1.1
3	C1-C2-C3-C4 -17°; C2-C3-C4-O5 114°; C2-C3-C6-C7 -143°	1.1
4	C1-C2-C3-C4 126°; C2-C3-C4-O5 96°; C2-C3-C6-C7 -114°	2.1
5	C1-C2-C3-C4 -106°; C2-C3-C4-O5 -103°; C2-C3-C6-C7 -96°	4.4

18
C=C[C@H](C=O)c1cccs1 conformer 1, 0.0 kJ/mol
C -0.911 1.925 -1.113
C -0.764 0.765 -1.746
C 0.026 -0.407 -1.231
C -0.761 -1.706 -1.321
O -1.898 -1.790 -1.707
C 0.536 -0.264 0.173
C -0.176 -0.387 1.335
C 0.615 -0.163 2.494
C 1.915 0.125 2.189
S 2.177 0.121 0.499
H -1.483 2.726 -1.559
H -0.471 2.103 -0.141
H -1.230 0.613 -2.711
H 0.890 -0.564 -1.891
H -0.201 -2.599 -0.989
H -1.232 -0.618 1.355
H 0.239 -0.213 3.504
H 2.728 0.333 2.864

18
C=C[C@H](C=O)c1cccs1 conformer 2, 1.1 kJ/mol
C 0.629 -2.882 -0.373
C 0.393 -1.643 -0.796
C -0.692 -0.773 -0.236
C -1.664 -0.295 -1.301
O -1.505 -0.449 -2.485
C -0.145 0.457 0.442
C 0.313 1.602 -0.152
C 0.804 2.551 0.786
C 0.705 2.108 2.074
S 0.019 0.543 2.149
H 1.428 -3.475 -0.793
H 0.028 -3.336 0.404
H 0.998 -1.202 -1.578
H -1.278 -1.342 0.493
H -2.540 0.250 -0.907
H 0.302 1.756 -1.222
H 1.208 3.514 0.519
H 0.995 2.617 2.977

18
C=C[C@H](C=O)c1cccs1 conformer 3, 1.1 kJ/mol
C -0.369 2.594 -1.525
C 0.208 1.414 -1.302
C -0.511 0.180 -0.820
C -1.861 0.542 -0.227
O -2.918 0.223 -0.709
C 0.274 -0.578 0.213
C 0.361 -1.935 0.360
C 1.126 -2.322 1.494
C 1.599 -1.248 2.191
S 1.125 0.232 1.474
H 0.211 3.431 -1.884
H -1.427 2.758 -1.370
H 1.271 1.295 -1.475
H -0.699 -0.492 -1.660
H -1.808 1.127 0.709
H -0.108 -2.627 -0.323
H 1.318 -3.345 1.774
H 2.208 -1.246 3.079

18
C=C[C@H](C=O)c1cccs1 conformer 4, 2.1 kJ/mol
C -0.223 -2.374 -0.626
C -1.230 -1.506 -0.682
C -1.182 -0.055 -0.259
C -1.666 0.778 -1.438
O -2.803 1.155 -1.559
C 0.140 0.432 0.247
C 0.428 0.831 1.523
C 1.771 1.269 1.684
C 2.481 1.201 0.521
S 1.526 0.601 -0.767
H 0.755 -2.093 -0.263
H -0.367 -3.398 -0.939
H -2.199 -1.829 -1.048
H -1.921 0.092 0.532
H -0.904 0.999 -2.207
H -0.303 0.811 2.317
H 2.187 1.618 2.615
H 3.509 1.469 0.349